Enthalpies of isomers, computed (gas phase, 298.15 K)

**C11H17N9OS2 (±0.3 kcal/mol)**

isomer: ΔH relative to the lowest isomer listed (kcal/mol)
NCN(/C(=N\CSc1nnns1)[C@H]1CCC[C@@H]1O)c1nc[nH]n1: 0.0
NCN(/C(=N\CSc1nnns1)[C@H]1CCC[C@H]1O)c1nc[nH]n1: 3.1
NCN(/C(=N/CSc1nnns1)[C@H]1CCC[C@@H]1O)c1nc[nH]n1: 4.4
NCN(/C(=N/CSc1nnns1)[C@H]1CCC[C@H]1O)c1nc[nH]n1: 4.4

**C6H5ClO2 (±0.19 kcal/mol)**

C#C/C(O)=C/C(=O)CCl: 0.0
C#C/C(O)=C\C(=O)CCl: 9.3

**C8H10O2 (±0.5 kcal/mol)**

CCc1cocc1C(C)=O: 0.0
CCc1oc(C=O)cc1C: 1.3
CC/C(O)=C/c1ccco1: 6.4
CC#C[C@H]1O[C@H]1CC(C)=O: 52.1

**C12H21N (±0.2 kcal/mol)**

C1CC[C@]23CCNC[C@@H]2CC[C@@H]3C1: 0.0
C1CC[C@]23CCNC[C@H]2CC[C@@H]3C1: 0.6
C1CC[C@]23CCNC[C@H]2CC[C@H]3C1: 3.5
C1CC[C@]23CCNC[C@@H]2CC[C@H]3C1: 20.4

**C7H14O3 (±0.2 kcal/mol)**

CCC[C@H](O)[C@H](O)[C@H]1CO1: 0.0
CCC[C@H](O)[C@H](O)[C@@H]1CO1: 0.1
CCC[C@H](O)[C@@H](O)[C@H]1CO1: 0.2
CCC[C@H](O)[C@@H](O)[C@@H]1CO1: 0.7

**C5H13BN2O3 (±0.2 kcal/mol)**

C[C@H]1NC[C@@](N)(B(O)O)[C@@H]1O: 0.0
C[C@H]1NC[C@@](N)(B(O)O)[C@H]1O: 1.6
C[C@H]1NC[C@](N)(B(O)O)[C@H]1O: 1.6
C[C@H]1NC[C@](N)(B(O)O)[C@@H]1O: 2.1